Electron affinities of radicals (calculated, gas phase, 298.15 K, from a machine-learned potential, ±0.02 eV)

radical	anion	electron affinity (eV)
N[C](O)C(=O)OCF	N[C-](O)C(=O)OCF	1.128
CCC[N]COC	CCC[N-]COC	1.265
[CH2]C(=O)NCC(C)C(C)C	[CH2-]C(=O)NCC(C)C(C)C	1.581
CN(C)C[N]c1cccc(-c2ccccc2)c1	CN(C)C[N-]c1cccc(-c2ccccc2)c1	1.994
[NH]C(O)C(=O)OCF	[NH-]C(O)C(=O)OCF	2.006
CC(=O)OC=CC[O]	CC(=O)OC=CC[O-]	2.154
[CH2]C(=O)OC=CCO	[CH2-]C(=O)OC=CCO	2.329
CC(=O)[N]CC(C)C(C)C	CC(=O)[N-]CC(C)C(C)C	2.683
NC([O])C(=O)OCF	NC([O-])C(=O)OCF	2.857